## Geometry (computed, isolated molecules, Å, at the energy minimum)

30
C14H14N2
C 1.79 1.16 3.69
H 2.34 1.39 4.59
C 2.03 -0.57 0.41
H -0.17 1.08 -3.08
H 0.71 -0.43 -3.34
H -0.13 -2.60 -2.25
H -1.70 -2.34 -3.01
C 1.55 0.16 1.52
H 3.04 -0.95 0.42
C -0.12 -0.31 -0.72
C -1.10 -2.12 -2.13
H -2.33 1.08 -1.74
C -0.59 0.40 0.36
C 0.22 0.65 1.49
C -0.14 2.35 4.64
C 0.45 1.60 3.56
C -0.28 -0.00 -3.18
N -0.56 2.96 5.53
C -0.97 -0.60 -1.95
H -0.88 -0.20 -4.07
H -1.60 0.80 0.39
H 1.61 -1.36 -1.51
C -2.36 -0.01 -1.84
H -2.91 -0.42 -0.99
C 2.33 0.44 2.66
N -0.32 1.37 2.51
H 3.35 0.08 2.72
H -1.59 -2.57 -1.26
C 1.22 -0.80 -0.67
H -2.93 -0.24 -2.74
SMILES: CC(C)(C)c1ccc2ccc(C#N)nc2c1